## Geometry (computed, isolated molecules, Å, at the energy minimum)

27
C9H15N3
H 0.398 -2.171 2.157
C 0.700 2.331 -0.336
H 2.315 -1.372 0.841
H -1.631 1.372 0.815
N -0.737 1.746 -3.412
H -1.403 -3.242 0.866
H 1.476 -1.760 -0.662
C -0.757 -0.173 -0.184
H -0.689 -0.478 -1.233
N -1.484 1.096 -0.150
C 1.439 0.999 -0.378
C -1.549 -1.236 0.554
H 1.207 3.086 -0.938
N -0.845 -2.506 0.458
H 2.440 1.112 0.042
H -2.535 -1.334 0.103
H 0.662 2.699 0.692
H 0.916 -3.444 1.042
H -1.684 -0.908 1.600
C 0.659 -0.067 0.382
H -1.298 3.100 -0.649
H 1.562 0.679 -1.417
H 0.562 0.257 1.429
C 0.466 -2.453 1.094
C -0.751 2.171 -0.816
C 1.331 -1.434 0.371
C -0.770 1.929 -2.271

Structure: N#C[C@@H]1CC[C@@H]2CCNC[C@H]2N1

27
C9H15N3
N 1.425 0.078 -2.353
H 2.336 0.962 0.011
H -1.891 -0.941 -0.388
C 1.464 1.457 -1.881
H 0.184 -1.603 -2.375
H -1.096 -0.261 3.207
H -0.294 -2.081 1.759
C -1.092 -0.117 2.126
C -1.144 -1.480 1.423
C -2.366 -2.202 1.800
N -1.060 -1.406 -0.034
H 1.528 0.050 -3.357
H 1.455 2.492 0.012
C 0.203 0.740 0.155
C 0.128 -0.664 -0.449
C 0.194 -0.595 -1.963
H 1.045 0.142 2.033
C 1.439 1.465 -0.361
H 0.611 2.045 -2.254
H -0.706 -0.070 -2.328
N -3.348 -2.728 2.111
C 0.144 0.651 1.674
H 0.148 1.650 2.114
H -1.996 0.440 1.867
H 2.376 1.924 -2.251
H -0.686 1.284 -0.195
H 0.999 -1.233 -0.104

Structure: N#C[C@@H]1CC[C@H]2CCNC[C@@H]2N1